Bond lengths and angles (calculated, isolated molecules, atoms numbered as in the SMILES, hydrogens last)

**CO[C@H]1CCC[C@H]2C[C@H](CN)[C@@H](C)C[C@H]21**

bond	length (Å)
C1-O2	1.408
O2-C3	1.419
C3-C4	1.517
C4-C5	1.524
C5-C6	1.524
C6-C7	1.529
C7-C8	1.527
C8-C9	1.529
C9-C10	1.528
C10-N11	1.465
C9-C12	1.533
C12-C13	1.524
C12-C14	1.527
C14-C15	1.526
C15-C3	1.532
C15-C7	1.536
C1-H16	1.087
C1-H17	1.095
C1-H18	1.094
C3-H19	1.101
C4-H20	1.090
C4-H21	1.092
C5-H22	1.094
C5-H23	1.091
C6-H24	1.092
C6-H25	1.093
C7-H26	1.097
C8-H27	1.094
C8-H28	1.092
C9-H29	1.097
C10-H30	1.095
C10-H31	1.091
N11-H32	1.012
N11-H33	1.011
C12-H34	1.097
C13-H35	1.090
C13-H36	1.092
C13-H37	1.090
C14-H38	1.094
C14-H39	1.092
C15-H40	1.096

angle	value (degrees)
C1-O2-C3	113.5
O2-C3-C4	106.8
O2-C3-C15	113.1
C4-C3-C15	112.4
C3-C4-C5	111.0
C4-C5-C6	110.9
C5-C6-C7	111.1
C6-C7-C8	112.8
C6-C7-C15	111.7
C8-C7-C15	110.0
C7-C8-C9	113.7
C8-C9-C10	110.5
C8-C9-C12	110.6
C10-C9-C12	112.9

**CO[C@H]1CCC[C@H]2CC[C@@H]3CC[C@@H](Oc4cccc(N)c4)C[C@H]3[C@@H]21**

bond	length (Å)
C1-O2	1.411
O2-C3	1.424
C3-C4	1.529
C4-C5	1.520
C5-C6	1.534
C6-C7	1.535
C7-C8	1.525
C8-C9	1.521
C9-C10	1.522
C10-C11	1.526
C11-C12	1.525
C12-C13	1.514
C13-O14	1.427
O14-C15	1.360
C15:C16	1.396
C16:C17	1.385
C17:C18	1.392
C18:C19	1.391
C19-N20	1.402
C19:C21	1.398
C13-C22	1.519
C22-C23	1.527
C23-C24	1.534
C24-C3	1.539
C24-C7	1.531
C23-C10	1.531
C21:C15	1.392
C1-H25	1.086
C1-H26	1.096
C1-H27	1.093
C3-H28	1.100
C4-H29	1.090
C4-H30	1.093
C5-H31	1.090
C5-H32	1.091
C6-H33	1.092
C6-H34	1.093
C7-H35	1.098
C8-H36	1.095
C8-H37	1.093
C9-H38	1.096
C9-H39	1.093
C10-H40	1.099
C11-H41	1.096
C11-H42	1.092
C12-H43	1.093
C12-H44	1.090
C13-H45	1.097
C16-H46	1.080
C17-H47	1.081
C18-H48	1.082
N20-H49	1.007
N20-H50	1.007
C21-H51	1.080
C22-H52	1.094
C22-H53	1.087
C23-H54	1.102
C24-H55	1.098

angle	value (degrees)
C1-O2-C3	113.2
O2-C3-C4	110.5
O2-C3-C24	106.9
C4-C3-C24	112.7
C3-C4-C5	109.7
C4-C5-C6	110.1
C5-C6-C7	112.8
C6-C7-C8	110.4
C6-C7-C24	111.2
C8-C7-C24	111.6
C7-C8-C9	112.2
C8-C9-C10	110.8
C9-C10-C11	111.6
C9-C10-C23	110.6

**CO[C@H]1CCC[C@H]2CCC[C@@H]21**

bond	length (Å)
C1-O2	1.408
O2-C3	1.418
C3-C4	1.529
C4-C5	1.530
C5-C6	1.529
C6-C7	1.516
C7-C8	1.525
C8-C9	1.548
C9-C10	1.550
C10-C11	1.524
C11-C3	1.509
C11-C7	1.526
C1-H12	1.087
C1-H13	1.095
C1-H14	1.093
C3-H15	1.102
C4-H16	1.094
C4-H17	1.091
C5-H18	1.094
C5-H19	1.091
C6-H20	1.095
C6-H21	1.092
C7-H22	1.099
C8-H23	1.089
C8-H24	1.093
C9-H25	1.089
C9-H26	1.089
C10-H27	1.087
C10-H28	1.093
C11-H29	1.098

angle	value (degrees)
C1-O2-C3	113.6
O2-C3-C4	112.5
O2-C3-C11	107.9
C4-C3-C11	109.4
C3-C4-C5	112.1
C4-C5-C6	112.1
C5-C6-C7	109.1
C6-C7-C8	118.6
C6-C7-C11	111.6
C8-C7-C11	102.3
C7-C8-C9	104.4
C8-C9-C10	106.0
C9-C10-C11	104.2
C10-C11-C3	117.8

**CO[C@H]1CCC[C@@H]2CCC[C@@H]21**

bond	length (Å)
C1-O2	1.408
O2-C3	1.420
C3-C4	1.522
C4-C5	1.525
C5-C6	1.525
C6-C7	1.525
C7-C8	1.537
C8-C9	1.546
C9-C10	1.545
C10-C11	1.528
C11-C3	1.522
C11-C7	1.536
C1-H12	1.093
C1-H13	1.095
C1-H14	1.086
C3-H15	1.101
C4-H16	1.091
C4-H17	1.094
C5-H18	1.091
C5-H19	1.093
C6-H20	1.092
C6-H21	1.093
C7-H22	1.094
C8-H23	1.091
C8-H24	1.089
C9-H25	1.089
C9-H26	1.089
C10-H27	1.089
C10-H28	1.091
C11-H29	1.093

angle	value (degrees)
C1-O2-C3	113.3
O2-C3-C4	112.1
O2-C3-C11	106.9
C4-C3-C11	111.1
C3-C4-C5	110.5
C4-C5-C6	110.6
C5-C6-C7	112.3
C6-C7-C8	115.2
C6-C7-C11	114.4
C8-C7-C11	103.5
C7-C8-C9	105.6
C8-C9-C10	105.9
C9-C10-C11	105.0
C10-C11-C3	112.0

**CO[C@H]1CCC[C@H]2CCNC[C@H]21**

bond	length (Å)
C1-O2	1.410
O2-C3	1.428
C3-C4	1.526
C4-C5	1.523
C5-C6	1.525
C6-C7	1.529
C7-C8	1.528
C8-C9	1.527
C9-N10	1.459
N10-C11	1.458
C11-C12	1.534
C12-C3	1.529
C12-C7	1.538
C1-H13	1.092
C1-H14	1.087
C1-H15	1.094
C3-H16	1.099
C4-H17	1.091
C4-H18	1.094
C5-H19	1.091
C5-H20	1.092
C6-H21	1.095
C6-H22	1.092
C7-H23	1.097
C8-H24	1.091
C8-H25	1.094
C9-H26	1.095
C9-H27	1.090
N10-H28	1.012
C11-H29	1.092
C11-H30	1.094
C12-H31	1.097

angle	value (degrees)
C1-O2-C3	112.9
O2-C3-C4	111.2
O2-C3-C12	109.8
C4-C3-C12	111.1
C3-C4-C5	111.1
C4-C5-C6	110.3
C5-C6-C7	112.4
C6-C7-C8	113.0
C6-C7-C12	111.3
C8-C7-C12	111.7
C7-C8-C9	110.3
C8-C9-N10	113.3
C9-N10-C11	111.2
N10-C11-C12	115.5

**CO[C@H]1CCC[C@H]2CCNC[C@@H]21**

bond	length (Å)
C1-O2	1.409
O2-C3	1.420
C3-C4	1.524
C4-C5	1.525
C5-C6	1.523
C6-C7	1.523
C7-C8	1.524
C8-C9	1.526
C9-N10	1.458
N10-C11	1.458
C11-C12	1.529
C12-C3	1.520
C12-C7	1.531
C1-H13	1.093
C1-H14	1.086
C1-H15	1.095
C3-H16	1.102
C4-H17	1.091
C4-H18	1.093
C5-H19	1.094
C5-H20	1.091
C6-H21	1.095
C6-H22	1.092
C7-H23	1.100
C8-H24	1.095
C8-H25	1.093
C9-H26	1.094
C9-H27	1.090
N10-H28	1.013
C11-H29	1.096
C11-H30	1.088
C12-H31	1.098

angle	value (degrees)
C1-O2-C3	113.4
O2-C3-C4	111.7
O2-C3-C12	107.6
C4-C3-C12	111.2
C3-C4-C5	111.3
C4-C5-C6	110.9
C5-C6-C7	111.0
C6-C7-C8	112.7
C6-C7-C12	111.2
C8-C7-C12	109.9
C7-C8-C9	110.9
C8-C9-N10	113.8
C9-N10-C11	112.1
N10-C11-C12	114.2